Computed electron affinities of radicals (isolated molecules, 298.15 K, machine-learned potential, ±0.5 kcal/mol)

radical: anion; electron affinity (kcal/mol)
CO[C]1CC(C(N)=O)CCC1=O: CO[C-]1CC(C(N)=O)CCC1=O; 35.4
COC1C[C](C(N)=O)CCC1=O: COC1C[C-](C(N)=O)CCC1=O; 42.3
COC1CC(C([NH])=O)CCC1=O: COC1CC(C([NH-])=O)CCC1=O; 76.1
COC1CC(C(N)=O)C[CH]C1=O: COC1CC(C(N)=O)C[CH-]C1=O; 47.1
Fc1cc(F)c([S])cn1: Fc1cc(F)c([S-])cn1; 66.0
O=NC([S])CCCO: O=NC([S-])CCCO; 70.8
O=C([CH]C(F)(F)F)NCO: O=C([CH-]C(F)(F)F)NCO; 65.5
O=C(CC(F)(F)F)[N]CO: O=C(CC(F)(F)F)[N-]CO; 80.1
[O]CNC(=O)CC(F)(F)F: O=C(CC(F)(F)F)NC[O-]; 66.7
[O]N=CC1CNCN1: [O-]N=CC1CNCN1; 45.6
ON=CC1CNC[N]1: ON=CC1CNC[N-]1; 29.2